Computed electron affinities of radicals (isolated molecules, 298.15 K, ±1.8 kJ/mol)

radical: anion; electron affinity (kJ/mol)
CCC=CC=C[NH]: CCC=CC=C[NH-]; 134